# Computed geometry (isolated molecules, Å, at the energy minimum)

## C#Cc1cccc(OCC)c1, C10H10O

21
C#Cc1cccc(OCC)c1 C10H10O
C 2.630 1.984 -1.673
H 3.333 1.223 -2.004
H 3.187 2.793 -1.203
C -0.003 -0.311 -0.667
H -2.771 -2.379 1.081
C -1.663 -2.054 -0.740
C -1.935 -0.307 3.806
H -0.402 -1.498 -2.398
H 2.156 0.993 0.182
C 1.644 1.400 -0.693
H 2.111 2.380 -2.544
C -1.330 -0.806 1.286
H 0.932 2.156 -0.354
C -0.326 -0.052 0.659
H -2.177 -2.830 -1.289
H 0.175 0.716 1.225
C -2.000 -1.807 0.587
H -2.179 -0.109 4.820
C -0.674 -1.317 -1.368
C -1.659 -0.535 2.653
O 0.948 0.359 -1.366

Rotational constants (GHz): 1.940, 0.670, 0.501

## CC(=O)[C@@H](O)C(=O)OCCl, C5H7ClO4

17
CC(=O)[C@@H](O)C(=O)OCCl C5H7ClO4
H -2.631 2.204 0.649
H -2.953 0.446 0.918
H 1.164 -1.284 1.332
O 1.455 0.706 1.753
C 1.075 -1.144 -1.524
O -0.996 1.047 0.670
C 1.562 -0.199 -0.472
C -2.365 1.188 0.390
C 0.945 -0.289 0.934
Cl -2.678 0.974 -1.347
O -1.277 -1.192 0.727
H 1.770 -1.151 -2.357
H 2.054 1.223 1.193
C -0.566 -0.228 0.790
O 2.404 0.648 -0.661
H 0.939 -2.145 -1.120
H 0.098 -0.803 -1.873

Rotational constants (GHz): 1.719, 0.737, 0.658

## CC(=O)NCOC(=O)[C@@H](N)NC(C)=O, C7H13N3O4

27
CC(=O)NCOC(=O)[C@@H](N)NC(C)=O C7H13N3O4
C 3.158 0.685 -0.260
C -0.241 1.692 2.099
H 3.857 0.901 0.541
H -2.399 0.933 -1.462
C -1.067 -0.687 -1.268
N -3.386 -0.698 -0.653
H 0.532 0.970 2.364
O -0.697 -0.693 -2.410
C -2.226 0.149 -0.729
H 3.697 0.484 -1.183
C 0.693 -2.103 -0.649
N 1.741 -1.178 -0.901
O 0.001 1.652 -0.283
H 0.196 2.686 2.122
N -1.880 0.755 0.554
C -0.680 1.385 0.695
H -4.216 -0.172 -0.422
H 0.522 -2.710 -1.531
C 2.291 -0.474 0.146
H -2.288 0.334 1.371
H -1.056 1.632 2.817
H 0.934 -2.703 0.220
H 1.731 -0.730 -1.802
O 2.075 -0.776 1.304
H 2.505 1.544 -0.412
O -0.537 -1.437 -0.289
H -3.260 -1.440 0.022

Rotational constants (GHz): 0.957, 0.610, 0.465

## N#C[C@@](N)(CBr)c1ccc(F)cc1, C9H8BrFN2

21
N#C[C@@](N)(CBr)c1ccc(F)cc1 C9H8BrFN2
N -1.210 1.247 2.942
C -0.190 -0.500 1.244
H -2.128 -1.162 0.530
C -0.341 1.902 -1.727
C 1.328 0.204 -2.174
Br -1.740 -2.594 2.516
H 1.692 -0.411 2.018
N 1.010 -1.120 1.780
C 0.613 1.328 -2.546
H -1.317 1.774 0.171
H -0.871 2.784 -2.054
F 0.858 1.884 -3.742
C -0.782 0.478 2.191
C 1.073 -0.365 -0.933
C -1.219 -1.591 0.938
H -0.781 -2.302 0.246
C -0.584 1.325 -0.486
H 1.621 -1.239 -0.613
H 0.782 -1.629 2.626
H 2.068 -0.207 -2.844
C 0.119 0.193 -0.081

Rotational constants (GHz): 1.415, 0.264, 0.248

## OB(O)NC(=S)N[C@@H]1CO1, C3H7BN2O3S

17
OB(O)NC(=S)N[C@@H]1CO1 C3H7BN2O3S
H -2.252 2.640 -0.830
N -1.313 0.159 -0.466
O 2.979 -0.931 0.852
H 0.922 0.335 0.394
O -0.379 2.317 0.116
H -2.182 -0.005 -0.945
C -1.217 1.215 0.469
N 0.791 -0.599 0.031
C -1.796 2.511 0.143
H 3.727 -1.528 0.901
H -1.111 0.915 1.505
O 2.013 -2.721 -0.364
H -2.160 3.145 0.939
S -0.776 -2.205 -1.458
C -0.392 -0.835 -0.586
H 1.197 -2.933 -0.854
B 1.948 -1.482 0.151

Rotational constants (GHz): 1.630, 0.746, 0.523

## COc1nc2[nH]c(CCCc3ccccc3)nc2c(Cl)c1NN, C16H18ClN5O

41
COc1nc2[nH]c(CCCc3ccccc3)nc2c(Cl)c1NN C16H18ClN5O
C 1.653 2.339 1.382
H 3.430 4.051 0.137
Cl 2.231 0.677 3.443
C -1.441 -0.874 1.383
H 0.785 0.164 -3.065
H 0.754 5.177 -1.792
O 1.184 3.839 -0.361
H -2.440 -2.554 -2.317
H -2.824 -2.014 2.471
H -2.170 0.056 -0.382
H 2.035 -0.817 -1.165
N -0.244 2.053 -0.125
C 0.820 2.711 0.284
C -0.902 -1.140 -2.815
H 3.885 2.492 0.247
H 3.157 2.832 2.599
H 0.302 3.499 -2.211
C 1.298 1.202 2.096
N 3.763 3.348 0.782
C 0.355 -0.646 -2.493
N -0.425 -0.663 2.187
N -1.573 0.098 0.426
C -1.621 -3.384 1.325
C -2.358 -2.048 1.486
C -1.405 -3.796 -0.135
H -1.452 -0.724 -3.649
H -2.368 -4.063 -0.575
H -0.789 -4.698 -0.156
C 0.327 4.250 -1.424
N 2.728 3.164 1.750
C 0.160 0.489 1.709
C -0.532 0.974 0.602
C -0.770 -2.726 -0.984
C 0.501 -2.232 -0.682
H 1.048 -2.640 0.159
C 1.057 -1.199 -1.425
H -3.156 -1.959 0.746
H -2.193 -4.169 1.820
H -0.685 4.412 -1.061
C -1.458 -2.173 -2.063
H -0.667 -3.308 1.848

Rotational constants (GHz): 0.386, 0.189, 0.153